# Calculated loss of hydrogen from the alcohol by substituent (gas phase, 298.15 K, ±0.02 eV)

substituent	molecule	product	reaction enthalpy (eV)
methylthio	CSC(O)C(=O)CBr	CSC(=O)C(=O)CBr + [H][H]	0.580
2-thienyl	O=C(CBr)C(O)c1cccs1	O=C(CBr)C(=O)c1cccs1 + [H][H]	0.733
chloro	O=C(CBr)C(O)Cl	O=C(Cl)C(=O)CBr + [H][H]	0.829
benzyl	O=C(CBr)C(O)Cc1ccccc1	O=C(CBr)C(=O)Cc1ccccc1 + [H][H]	0.841
aminomethyl	NCC(O)C(=O)CBr	NCC(=O)C(=O)CBr + [H][H]	0.962
H	O=C(CO)CBr	O=CC(=O)CBr + [H][H]	1.046